Torsional energies, computed (isolated molecules, the rest relaxed at each angle, atoms numbered as in the SMILES, hydrogens last, machine-learned potential, ±0.1 kcal/mol)

C#CCC(C)=O

{"c2_c3_c4_c5_angle_degrees": -150, "energy_kcal_per_mol": 1.7}
{"c2_c3_c4_c5_angle_degrees": -120, "energy_kcal_per_mol": 2.1}
{"c2_c3_c4_c5_angle_degrees": -90, "energy_kcal_per_mol": 1.1}
{"c2_c3_c4_c5_angle_degrees": -60, "energy_kcal_per_mol": 0.2}
{"c2_c3_c4_c5_angle_degrees": -30, "energy_kcal_per_mol": 0.0}
{"c2_c3_c4_c5_angle_degrees": 0, "energy_kcal_per_mol": 0.2}
{"c2_c3_c4_c5_angle_degrees": 30, "energy_kcal_per_mol": 0.0}
{"c2_c3_c4_c5_angle_degrees": 60, "energy_kcal_per_mol": 0.2}
{"c2_c3_c4_c5_angle_degrees": 90, "energy_kcal_per_mol": 1.1}
{"c2_c3_c4_c5_angle_degrees": 120, "energy_kcal_per_mol": 2.1}
{"c2_c3_c4_c5_angle_degrees": 150, "energy_kcal_per_mol": 1.7}
{"c2_c3_c4_c5_angle_degrees": 180, "energy_kcal_per_mol": 1.2}

CC(=O)/N=C/N(C)C

{"n4_c5_n6_c7_angle_degrees": -150, "energy_kcal_per_mol": 1.2}
{"n4_c5_n6_c7_angle_degrees": -120, "energy_kcal_per_mol": 6.2}
{"n4_c5_n6_c7_angle_degrees": -90, "energy_kcal_per_mol": 14.0}
{"n4_c5_n6_c7_angle_degrees": -60, "energy_kcal_per_mol": 9.1}
{"n4_c5_n6_c7_angle_degrees": -30, "energy_kcal_per_mol": 2.2}
{"n4_c5_n6_c7_angle_degrees": 0, "energy_kcal_per_mol": 0.0}
{"n4_c5_n6_c7_angle_degrees": 30, "energy_kcal_per_mol": 2.2}
{"n4_c5_n6_c7_angle_degrees": 60, "energy_kcal_per_mol": 9.1}
{"n4_c5_n6_c7_angle_degrees": 90, "energy_kcal_per_mol": 14.0}
{"n4_c5_n6_c7_angle_degrees": 120, "energy_kcal_per_mol": 6.2}
{"n4_c5_n6_c7_angle_degrees": 150, "energy_kcal_per_mol": 1.2}
{"n4_c5_n6_c7_angle_degrees": 180, "energy_kcal_per_mol": 0.0}

N#CC/C=C/O

{"c2_c3_c4_c5_angle_degrees": -150, "energy_kcal_per_mol": 1.1}
{"c2_c3_c4_c5_angle_degrees": -120, "energy_kcal_per_mol": 0.2}
{"c2_c3_c4_c5_angle_degrees": -90, "energy_kcal_per_mol": 1.1}
{"c2_c3_c4_c5_angle_degrees": -60, "energy_kcal_per_mol": 2.3}
{"c2_c3_c4_c5_angle_degrees": -30, "energy_kcal_per_mol": 1.0}
{"c2_c3_c4_c5_angle_degrees": 0, "energy_kcal_per_mol": 0.0}
{"c2_c3_c4_c5_angle_degrees": 30, "energy_kcal_per_mol": 1.0}
{"c2_c3_c4_c5_angle_degrees": 60, "energy_kcal_per_mol": 2.3}
{"c2_c3_c4_c5_angle_degrees": 90, "energy_kcal_per_mol": 1.1}
{"c2_c3_c4_c5_angle_degrees": 120, "energy_kcal_per_mol": 0.2}
{"c2_c3_c4_c5_angle_degrees": 150, "energy_kcal_per_mol": 1.1}
{"c2_c3_c4_c5_angle_degrees": 180, "energy_kcal_per_mol": 2.4}

N#Cc1ccc(C2=CCC2)cc1

{"c5_c6_c7_c8_angle_degrees": -150, "energy_kcal_per_mol": 0.8}
{"c5_c6_c7_c8_angle_degrees": -120, "energy_kcal_per_mol": 3.0}
{"c5_c6_c7_c8_angle_degrees": -90, "energy_kcal_per_mol": 4.4}
{"c5_c6_c7_c8_angle_degrees": -60, "energy_kcal_per_mol": 3.0}
{"c5_c6_c7_c8_angle_degrees": -30, "energy_kcal_per_mol": 0.8}
{"c5_c6_c7_c8_angle_degrees": 0, "energy_kcal_per_mol": 0.0}
{"c5_c6_c7_c8_angle_degrees": 30, "energy_kcal_per_mol": 0.8}
{"c5_c6_c7_c8_angle_degrees": 60, "energy_kcal_per_mol": 3.0}
{"c5_c6_c7_c8_angle_degrees": 90, "energy_kcal_per_mol": 4.4}
{"c5_c6_c7_c8_angle_degrees": 120, "energy_kcal_per_mol": 3.0}
{"c5_c6_c7_c8_angle_degrees": 150, "energy_kcal_per_mol": 0.8}
{"c5_c6_c7_c8_angle_degrees": 180, "energy_kcal_per_mol": 0.0}